Calculated conformers (isolated molecules, atoms numbered as in the SMILES, hydrogens last, machine-learned potential, ±0.4 kJ/mol)

C=CCc1cc(C(C)(C)C)[nH]n1:

conformer: shape | relative energy (kJ/mol)
- 1: C1-C2-C3-C4 120°; C2-C3-C4-C5 -56°; C5-C6-C7-C8 -9° | 0.00
- 2: C1-C2-C3-C4 -5°; C2-C3-C4-C5 -76°; C5-C6-C7-C8 0° | 1.38
- 3: C1-C2-C3-C4 3°; C2-C3-C4-C5 69°; C5-C6-C7-C8 -65° | 2.30
- 4: C1-C2-C3-C4 -121°; C2-C3-C4-C5 -74°; C5-C6-C7-C8 -120° | 3.39

COC(=O)N[C@]1([Si](C)(C)C)[C@H]2O[C@H](O)C[C@H]2C[C@]1(C=O)C(F)(F)F:

- 1: C1-O2-C3-O4 1°; O2-C3-N5-C6 173°; C3-N5-C6-Si7 156°; N5-C6-Si7-C8 -69°; O12-C13-O14-H40 -81° | 0.00
- 2: C1-O2-C3-O4 -2°; O2-C3-N5-C6 176°; C3-N5-C6-Si7 -69°; N5-C6-Si7-C8 -48°; O12-C13-O14-H40 61° | 4.81
- 3: C1-O2-C3-O4 1°; O2-C3-N5-C6 172°; C3-N5-C6-Si7 158°; N5-C6-Si7-C8 49°; O12-C13-O14-H40 -78° | 8.95
- 4: C1-O2-C3-O4 2°; O2-C3-N5-C6 -166°; C3-N5-C6-Si7 93°; N5-C6-Si7-C8 66°; O12-C13-O14-H40 62° | 9.61

COC(=O)N[C@]1([Si](C)(C)C)[C@H]2O[C@@H](O)C[C@H]2C[C@]1(C=O)C(F)(F)F:

- 1: C1-O2-C3-O4 0°; O2-C3-N5-C6 172°; C3-N5-C6-Si7 154°; N5-C6-Si7-C8 -70°; O12-C13-O14-H40 58°; hydrogen bond O14-H···O20 1.92 Å | 0.00
- 2: C1-O2-C3-O4 2°; O2-C3-N5-C6 -165°; C3-N5-C6-Si7 95°; N5-C6-Si7-C8 -166°; O12-C13-O14-H40 -67° | 12.61
- 3: C1-O2-C3-O4 1°; O2-C3-N5-C6 -170°; C3-N5-C6-Si7 59°; N5-C6-Si7-C8 26°; O12-C13-O14-H40 -72° | 13.07
- 4: C1-O2-C3-O4 -2°; O2-C3-N5-C6 176°; C3-N5-C6-Si7 -64°; N5-C6-Si7-C8 76°; O12-C13-O14-H40 -69° | 18.07
- 5: C1-O2-C3-O4 2°; O2-C3-N5-C6 -167°; C3-N5-C6-Si7 81°; N5-C6-Si7-C8 57°; O12-C13-O14-H40 -70° | 22.64